Calculated conformers (isolated molecules, atoms numbered as in the SMILES, hydrogens last, ±0.1 kcal/mol):

**C[P@@](COC(F)(F)F)[C@H](O)[Si](C)(C)c1ccccc1**

{"conformer": "1", "shape": "C1-P2-C3-O4 59°; P2-C3-O4-C5 -172°; C3-O4-C5-F6 61°; C1-P2-C9-O10 -147°; P2-C9-O10-H26 77°", "delta_e_kcal_per_mol": 0.00}
{"conformer": "2", "shape": "C1-P2-C3-O4 57°; P2-C3-O4-C5 -170°; C3-O4-C5-F6 -57°; C1-P2-C9-O10 -37°; P2-C9-O10-H26 -57°; hydrogen bond O10-H···O4 2.08 Å", "delta_e_kcal_per_mol": 0.07}
{"conformer": "3", "shape": "C1-P2-C3-O4 57°; P2-C3-O4-C5 -171°; C3-O4-C5-F6 64°; C1-P2-C9-O10 -37°; P2-C9-O10-H26 -58°; hydrogen bond O10-H···O4 2.07 Å", "delta_e_kcal_per_mol": 0.12}
{"conformer": "4", "shape": "C1-P2-C3-O4 -74°; P2-C3-O4-C5 -179°; C3-O4-C5-F6 -61°; C1-P2-C9-O10 -58°; P2-C9-O10-H26 178°", "delta_e_kcal_per_mol": 1.27}
{"conformer": "5", "shape": "C1-P2-C3-O4 -163°; P2-C3-O4-C5 174°; C3-O4-C5-F6 -63°; C1-P2-C9-O10 -45°; P2-C9-O10-H26 66°", "delta_e_kcal_per_mol": 1.35}

**C[P@@](COC(F)(F)F)[C@@H]1CC[C@@H]1OCc1cn[nH]c1**

{"conformer": "1", "shape": "C1-P2-C3-O4 51°; P2-C3-O4-C5 178°; C3-O4-C5-F6 -61°; C1-P2-C9-C10 -179°; C11-C12-O13-C14 66°", "delta_e_kcal_per_mol": 0.00}
{"conformer": "2", "shape": "C1-P2-C3-O4 -177°; P2-C3-O4-C5 -177°; C3-O4-C5-F6 -178°; C1-P2-C9-C10 -180°; C11-C12-O13-C14 64°", "delta_e_kcal_per_mol": 1.73}
{"conformer": "3", "shape": "C1-P2-C3-O4 44°; P2-C3-O4-C5 178°; C3-O4-C5-F6 -62°; C1-P2-C9-C10 -57°; C11-C12-O13-C14 72°", "delta_e_kcal_per_mol": 1.93}
{"conformer": "4", "shape": "C1-P2-C3-O4 49°; P2-C3-O4-C5 173°; C3-O4-C5-F6 -61°; C1-P2-C9-C10 177°; C11-C12-O13-C14 81°", "delta_e_kcal_per_mol": 2.04}
{"conformer": "5", "shape": "C1-P2-C3-O4 -67°; P2-C3-O4-C5 -116°; C3-O4-C5-F6 59°; C1-P2-C9-C10 -60°; C11-C12-O13-C14 174°", "delta_e_kcal_per_mol": 3.24}

**C[P@@](COC(F)(F)F)[C@H]1CC[C@@H]1OCc1cn[nH]c1**

{"conformer": "1", "shape": "C1-P2-C3-O4 49°; P2-C3-O4-C5 177°; C3-O4-C5-F6 180°; C1-P2-C9-C10 -151°; C11-C12-O13-C14 89°", "delta_e_kcal_per_mol": 0.00}
{"conformer": "2", "shape": "C1-P2-C3-O4 171°; P2-C3-O4-C5 172°; C3-O4-C5-F6 62°; C1-P2-C9-C10 179°; C11-C12-O13-C14 97°", "delta_e_kcal_per_mol": 0.29}
{"conformer": "3", "shape": "C1-P2-C3-O4 55°; P2-C3-O4-C5 175°; C3-O4-C5-F6 59°; C1-P2-C9-C10 19°; C11-C12-O13-C14 179°", "delta_e_kcal_per_mol": 0.39}
{"conformer": "4", "shape": "C1-P2-C3-O4 -76°; P2-C3-O4-C5 -170°; C3-O4-C5-F6 -58°; C1-P2-C9-C10 93°; C11-C12-O13-C14 86°", "delta_e_kcal_per_mol": 0.83}
{"conformer": "5", "shape": "C1-P2-C3-O4 50°; P2-C3-O4-C5 -176°; C3-O4-C5-F6 -60°; C1-P2-C9-C10 85°; C11-C12-O13-C14 87°", "delta_e_kcal_per_mol": 1.65}

**C[P@@](COC(F)(F)F)[C@H]1CC[C@H]1OCc1cn[nH]c1**

{"conformer": "1", "shape": "C1-P2-C3-O4 54°; P2-C3-O4-C5 171°; C3-O4-C5-F6 -62°; C1-P2-C9-C10 85°; C11-C12-O13-C14 -80°", "delta_e_kcal_per_mol": 0.00}
{"conformer": "2", "shape": "C1-P2-C3-O4 52°; P2-C3-O4-C5 168°; C3-O4-C5-F6 59°; C1-P2-C9-C10 83°; C11-C12-O13-C14 -89°", "delta_e_kcal_per_mol": 0.80}
{"conformer": "3", "shape": "C1-P2-C3-O4 50°; P2-C3-O4-C5 166°; C3-O4-C5-F6 -63°; C1-P2-C9-C10 83°; C11-C12-O13-C14 -88°", "delta_e_kcal_per_mol": 0.81}
{"conformer": "4", "shape": "C1-P2-C3-O4 49°; P2-C3-O4-C5 180°; C3-O4-C5-F6 179°; C1-P2-C9-C10 -31°; C11-C12-O13-C14 -150°", "delta_e_kcal_per_mol": 3.03}

**C[P@@](COC(F)(F)F)c1cccc(C(C)(C)C)c1C(=O)O**

{"conformer": "1", "shape": "C1-P2-C3-O4 49°; P2-C3-O4-C5 177°; C3-O4-C5-F6 60°; C1-P2-C9-C10 -22°; C12-C13-C14-C15 103°", "delta_e_kcal_per_mol": 0.00}
{"conformer": "2", "shape": "C1-P2-C3-O4 50°; P2-C3-O4-C5 173°; C3-O4-C5-F6 -61°; C1-P2-C9-C10 -11°; C12-C13-C14-C15 -141°", "delta_e_kcal_per_mol": 0.01}
{"conformer": "3", "shape": "C1-P2-C3-O4 49°; P2-C3-O4-C5 134°; C3-O4-C5-F6 180°; C1-P2-C9-C10 -9°; C12-C13-C14-C15 14°", "delta_e_kcal_per_mol": 0.21}
{"conformer": "4", "shape": "C1-P2-C3-O4 49°; P2-C3-O4-C5 172°; C3-O4-C5-F6 179°; C1-P2-C9-C10 -9°; C12-C13-C14-C15 -173°", "delta_e_kcal_per_mol": 0.68}
{"conformer": "5", "shape": "C1-P2-C3-O4 -71°; P2-C3-O4-C5 -174°; C3-O4-C5-F6 -59°; C1-P2-C9-C10 -19°; C12-C13-C14-C15 -15°", "delta_e_kcal_per_mol": 1.13}

**C[P@@](COC(F)(F)F)c1ccnc2ccccc12**

{"conformer": "1", "shape": "C1-P2-C3-O4 50°; P2-C3-O4-C5 177°; C3-O4-C5-F6 60°; C1-P2-C9-C10 3°", "delta_e_kcal_per_mol": 0.00}
{"conformer": "2", "shape": "C1-P2-C3-O4 41°; P2-C3-O4-C5 -179°; C3-O4-C5-F6 -61°; C1-P2-C9-C10 -106°", "delta_e_kcal_per_mol": 0.93}
{"conformer": "3", "shape": "C1-P2-C3-O4 -73°; P2-C3-O4-C5 180°; C3-O4-C5-F6 -180°; C1-P2-C9-C10 6°", "delta_e_kcal_per_mol": 0.99}
{"conformer": "4", "shape": "C1-P2-C3-O4 -74°; P2-C3-O4-C5 -107°; C3-O4-C5-F6 176°; C1-P2-C9-C10 6°", "delta_e_kcal_per_mol": 1.41}